Tautomeric equilibria, calculated (isolated molecules, 298.15 K, from a machine-learned potential, ±0.4 kcal/mol)

| tautomer A | tautomer B | ΔH (A to B) (kcal/mol) | ΔG (A to B) (kcal/mol) |
| --- | --- | --- | --- |
| CN(CF)C(=O)CC#N | CN(CF)C(O)=CC#N | 12.8 | 13.2 |